# Reaction enthalpies from bond strengths, computed (gas phase, 298.15 K, bond dissociation enthalpies in kcal/mol, machine-learned potential, ±0.5 kcal/mol)

N#Cc1cccnc1N + chlorine, ClCl -> NCl + N#Cc1cccnc1Cl: ΔH 13.7 kcal/mol
  broken: N-C in N#Cc1cccnc1N 109.3, Cl-Cl in chlorine, ClCl 57.8
  formed: N-Cl in NCl 61.3, C-Cl in N#Cc1cccnc1Cl 92.1

N#Cc1cccnc1[N+](=O)[O-] + hydrogen sulfide, S -> N#Cc1c(S)ccnc1[N+](=O)[O-] + hydrogen, [H][H]: ΔH 10.1 kcal/mol
  broken: C-H in N#Cc1cccnc1[N+](=O)[O-] 115.1, S-H in hydrogen sulfide, S 90.9
  formed: C-S in N#Cc1c(S)ccnc1[N+](=O)[O-] 91.8, H-H in hydrogen, [H][H] 104.1